Computed reaction enthalpies from bond strengths (isolated molecules, 298.15 K, bond dissociation enthalpies in kJ/mol, machine-learned potential, ±2 kJ/mol)

C1Cc2[nH]nnc2CN1 + chlorine (ClCl) → hydrogen chloride (Cl) + ClC1Cc2[nH]nnc2CN1; broken H-C in C1Cc2[nH]nnc2CN1 386.0, Cl-Cl in chlorine (ClCl) 242.0; formed H-Cl in hydrogen chloride (Cl) 431.1, C-Cl in ClC1Cc2[nH]nnc2CN1 326.0; ΔH 628.0 - 757.1 = -129.1 kJ/mol